# Vibrations, computed (isolated molecules, harmonic)

## CC(=O)c1cc(C)c2cnccc2c1, C12H11NO

Vibrational wavenumbers, cm⁻¹: 48, 84, 144, 162, 166, 175, 207, 269, 269, 322, 374, 406, 475, 484, 534, 540, 552, 590, 611, 642, 678, 764, 793, 826, 891, 905, 912, 924, 951, 980, 992, 1015, 1048, 1048, 1066, 1099, 1115, 1181, 1226, 1255, 1274, 1316, 1358, 1389, 1403, 1420, 1441, 1442, 1473, 1479, 1488, 1495, 1512, 1525, 1626, 1630, 1673, 1745, 3040, 3048, 3103, 3120, 3136, 3168, 3173, 3181, 3193, 3198, 3199
Zero-point energy: 125.8 kcal/mol
Entropy at 298.15 K (vibrations below 60 cm^-1 counted as 60): 448.4 J/(mol K)
Rotational constants (GHz): 1.331, 0.484, 0.356

## CN(CS)C(=O)CCl, C4H8ClNOS

Vibrational wavenumbers, cm⁻¹: 54, 70, 85, 119, 165, 199, 297, 330, 388, 411, 486, 564, 661, 710, 763, 794, 813, 947, 984, 1055, 1138, 1156, 1190, 1246, 1289, 1323, 1340, 1452, 1458, 1478, 1490, 1507, 1539, 1717, 2703, 3035, 3094, 3100, 3102, 3173, 3184, 3188
Zero-point energy: 76.9 kcal/mol
Entropy at 298.15 K (vibrations below 60 cm^-1 counted as 60): 412.9 J/(mol K)
Rotational constants (GHz): 3.187, 0.725, 0.641

## c1cc2c(c3c1CCN3)CNCN2, C10H13N3

Vibrational wavenumbers, cm⁻¹: 89, 128, 174, 181, 223, 281, 318, 352, 429, 446, 471, 495, 520, 575, 596, 637, 674, 685, 740, 764, 806, 824, 854, 888, 921, 938, 958, 967, 999, 1038, 1060, 1081, 1098, 1146, 1168, 1181, 1192, 1218, 1236, 1260, 1269, 1304, 1310, 1332, 1340, 1355, 1373, 1384, 1432, 1480, 1491, 1496, 1501, 1505, 1515, 1527, 1543, 1652, 1671, 2988, 2999, 3004, 3033, 3065, 3104, 3105, 3112, 3170, 3187, 3518, 3577, 3577
Zero-point energy: 140.8 kcal/mol
Entropy at 298.15 K (vibrations below 60 cm^-1 counted as 60): 409.7 J/(mol K)
Rotational constants (GHz): 1.683, 0.634, 0.473

## C=CC[C@@H](C)c1cc2c(c3c1C[C@@H](Cl)N3)C[C@@H](C(N)=O)C2, C17H21ClN2O

Vibrational wavenumbers, cm⁻¹: 14, 26, 43, 45, 64, 80, 89, 100, 148, 180, 196, 215, 231, 245, 252, 263, 278, 289, 303, 353, 361, 374, 396, 414, 447, 469, 506, 538, 558, 578, 588, 598, 616, 642, 656, 672, 733, 743, 763, 784, 827, 844, 868, 881, 902, 926, 928, 941, 949, 962, 965, 987, 1008, 1015, 1018, 1038, 1045, 1056, 1095, 1101, 1111, 1145, 1163, 1178, 1189, 1192, 1212, 1219, 1243, 1248, 1268, 1286, 1293, 1303, 1309, 1328, 1330, 1340, 1348, 1362, 1380, 1390, 1394, 1412, 1441, 1457, 1465, 1471, 1484, 1489, 1494, 1504, 1509, 1525, 1624, 1640, 1681, 1692, 1754, 3026, 3028, 3031, 3033, 3039, 3040, 3074, 3083, 3095, 3114, 3123, 3126, 3132, 3141, 3148, 3164, 3170, 3228, 3582, 3599, 3724
Zero-point energy: 221.3 kcal/mol
Entropy at 298.15 K (vibrations below 60 cm^-1 counted as 60): 613.7 J/(mol K)
Rotational constants (GHz): 0.381, 0.223, 0.194

## C=CC[C@@H](C)c1cc2c(c3c1C[C@@H](Cl)N3)C[C@H](C(N)=O)C2, C17H21ClN2O

Vibrational wavenumbers, cm⁻¹: 12, 22, 33, 52, 67, 74, 86, 96, 122, 154, 163, 172, 193, 237, 250, 256, 268, 289, 306, 333, 355, 366, 386, 413, 450, 489, 512, 534, 560, 591, 594, 597, 612, 640, 651, 659, 678, 737, 765, 773, 840, 858, 865, 881, 902, 920, 930, 938, 947, 964, 985, 986, 1017, 1021, 1029, 1032, 1050, 1083, 1095, 1098, 1109, 1116, 1157, 1166, 1191, 1213, 1227, 1235, 1248, 1261, 1273, 1275, 1292, 1300, 1307, 1322, 1324, 1328, 1349, 1358, 1372, 1396, 1413, 1436, 1442, 1457, 1466, 1472, 1486, 1487, 1495, 1502, 1508, 1526, 1626, 1650, 1685, 1694, 1765, 3021, 3031, 3034, 3035, 3037, 3041, 3046, 3073, 3083, 3100, 3110, 3120, 3131, 3132, 3144, 3160, 3176, 3234, 3601, 3609, 3753
Zero-point energy: 221.0 kcal/mol
Entropy at 298.15 K (vibrations below 60 cm^-1 counted as 60): 625.5 J/(mol K)
Rotational constants (GHz): 0.349, 0.187, 0.146

## C=CC[C@@H](C)c1cc2c(c3c1C[C@H](Cl)N3)C[C@H](C(N)=O)C2, C17H21ClN2O

Vibrational wavenumbers, cm⁻¹: 12, 23, 36, 49, 60, 69, 92, 112, 120, 149, 160, 165, 191, 236, 239, 265, 276, 284, 308, 330, 353, 365, 390, 410, 451, 489, 510, 536, 560, 587, 596, 600, 613, 647, 655, 664, 674, 740, 762, 773, 840, 859, 866, 881, 902, 921, 929, 938, 947, 965, 985, 986, 1014, 1019, 1029, 1032, 1050, 1083, 1095, 1098, 1108, 1115, 1157, 1166, 1191, 1213, 1227, 1235, 1247, 1261, 1273, 1276, 1293, 1300, 1307, 1322, 1323, 1327, 1349, 1357, 1371, 1396, 1412, 1436, 1441, 1456, 1466, 1472, 1486, 1487, 1496, 1501, 1508, 1526, 1626, 1650, 1684, 1694, 1765, 3022, 3030, 3032, 3034, 3036, 3041, 3046, 3073, 3086, 3100, 3110, 3117, 3132, 3135, 3144, 3158, 3174, 3237, 3598, 3609, 3753
Zero-point energy: 221.0 kcal/mol
Entropy at 298.15 K (vibrations below 60 cm^-1 counted as 60): 625.5 J/(mol K)
Rotational constants (GHz): 0.392, 0.184, 0.150